## Calculated bonds broken and formed (isolated molecules, 298.15 K, bond dissociation enthalpies in kJ/mol, ±2 kJ/mol)

CN(C)C1NC(=O)C1Cl + [H][H] -> O=C1NCC1Cl + CNC: ΔH -22.4 kJ/mol
  broken: C-N in CN(C)C1NC(=O)C1Cl 344.8, H-H in [H][H] 435.4
  formed: C-H in O=C1NCC1Cl 410.0, N-H in CNC 392.6

CN(C)C1NC(=O)C1OC(F)(F)F + C -> CN(C)C + O=C1NCC1OC(F)(F)F: ΔH 40.7 kJ/mol
  broken: N-C in CN(C)C1NC(=O)C1OC(F)(F)F 345.4, C-H in C 438.0
  formed: N-C in CN(C)C 329.9, C-H in O=C1NCC1OC(F)(F)F 412.8

COC(=O)C1C(=O)NC1C#N + ClCl -> COC(=O)C1C(=O)NC1(Cl)C#N + Cl: ΔH -98.8 kJ/mol
  broken: C-H in COC(=O)C1C(=O)NC1C#N 382.5, Cl-Cl in ClCl 242.0
  formed: C-Cl in COC(=O)C1C(=O)NC1(Cl)C#N 292.2, H-Cl in Cl 431.1